Heats of reaction (calculated, gas phase, 298.15 K, from a machine-learned potential, ±0.8 kcal/mol)

reaction: type | ΔH (kcal/mol) | ΔG (kcal/mol) | log10 K
Cc1ccc2nc(S)[nH]c2c1 + nitric acid, O[N+](=O)[O-] ⇌ Cc1ccc2nc(S)[nH]c2c1[N+](=O)[O-] + water, O: nitration of the aromatic ring with nitric acid | -31.6 | -28.9 | 21.2
Cc1ccc2nc(S)[nH]c2c1 + chlorine, ClCl ⇌ Cc1cc2[nH]c(S)nc2cc1Cl + hydrogen chloride, Cl: chlorination of the aromatic ring | -29.7 | -28.5 | 20.9
Cc1ccc2nc([N+](=O)[O-])[nH]c2c1 + chlorine, ClCl ⇌ Cc1cc(Cl)c2nc([N+](=O)[O-])[nH]c2c1 + hydrogen chloride, Cl: chlorination of the aromatic ring | -27.5 | -27.1 | 19.8
Cc1ccc2nc([N+](=O)[O-])[nH]c2c1 + 3 hydrogen, [H][H] ⇌ Cc1ccc2nc(N)[nH]c2c1 + 2 water, O: reduction of the nitro group with hydrogen | -117.8 | -114.7 | 84.1
Cc1nc2ccc(-c3ccccc3)cc2[nH]1 + chlorine, ClCl ⇌ Cc1nc2ccc(-c3ccccc3)c(Cl)c2[nH]1 + hydrogen chloride, Cl: chlorination of the aromatic ring | -28.7 | -28.0 | 20.6
Cc1nc2ccc(-c3ccccc3)cc2[nH]1 + nitric acid, O[N+](=O)[O-] ⇌ Cc1nc2ccc(-c3ccc([N+](=O)[O-])cc3)cc2[nH]1 + water, O: nitration of the aromatic ring with nitric acid | -31.1 | -29.6 | 21.7
Cc1nc2ccc(C#N)cc2[nH]1 + nitric acid, O[N+](=O)[O-] ⇌ Cc1nc2cc([N+](=O)[O-])c(C#N)cc2[nH]1 + water, O: nitration of the aromatic ring with nitric acid | -24.2 | -22.7 | 16.6
Cc1nc2ccc(C#N)cc2[nH]1 + chlorine, ClCl ⇌ Cc1nc2ccc(C#N)c(Cl)c2[nH]1 + hydrogen chloride, Cl: chlorination of the aromatic ring | -28.0 | -27.6 | 20.2
Cc1nc2ccc(C(C)C)cc2[nH]1 + chlorine, ClCl ⇌ Cc1nc2c(Cl)cc(C(C)C)cc2[nH]1 + hydrogen chloride, Cl: chlorination of the aromatic ring | -28.8 | -28.3 | 20.7
Cc1nc2ccc(C(C)C)cc2[nH]1 + chlorine, ClCl ⇌ Cc1nc2ccc(C(C)CCl)cc2[nH]1 + hydrogen chloride, Cl: chlorination of a saturated carbon | -29.2 | -28.6 | 21.0
Cc1nc2ccc(C(F)(F)F)cc2[nH]1 + chlorine, ClCl ⇌ Cc1nc2c(Cl)cc(C(F)(F)F)cc2[nH]1 + hydrogen chloride, Cl: chlorination of the aromatic ring | -27.6 | -27.1 | 19.9
Cc1nc2ccc(C(F)(F)F)cc2[nH]1 + nitric acid, O[N+](=O)[O-] ⇌ Cc1nc2c([N+](=O)[O-])cc(C(F)(F)F)cc2[nH]1 + water, O: nitration of the aromatic ring with nitric acid | -24.4 | -23.1 | 16.9
Cc1nc2ccc(C3CC3)cc2[nH]1 + hydrogen, [H][H] ⇌ Cc1nc2ccc(C(C)C)cc2[nH]1: opening of the three-membered ring with hydrogen | -36.7 | -28.9 | 21.2
Cc1nc2ccc(C3CC3)cc2[nH]1 + chlorine, ClCl ⇌ Cc1nc2ccc(C3CC3)c(Cl)c2[nH]1 + hydrogen chloride, Cl: chlorination of the aromatic ring | -29.9 | -29.6 | 21.7
Cc1nc2ccc(Cc3ccccc3)cc2[nH]1 + chlorine, ClCl ⇌ ClCc1nc2ccc(Cc3ccccc3)cc2[nH]1 + hydrogen chloride, Cl: chlorination of a saturated carbon | -26.1 | -25.1 | 18.4
Cc1nc2ccc(Cc3ccccc3)cc2[nH]1 + chlorine, ClCl ⇌ Cc1nc2ccc(C(Cl)c3ccccc3)cc2[nH]1 + hydrogen chloride, Cl: chlorination of a saturated carbon | -28.6 | -27.9 | 20.4
Cc1nc2ccc(F)cc2[nH]1 + chlorine, ClCl ⇌ Cc1nc2c(Cl)cc(F)cc2[nH]1 + hydrogen chloride, Cl: chlorination of the aromatic ring | -27.7 | -27.3 | 20.0
Cc1nc2ccc(F)cc2[nH]1 + nitric acid, O[N+](=O)[O-] ⇌ Cc1nc2cc([N+](=O)[O-])c(F)cc2[nH]1 + water, O: nitration of the aromatic ring with nitric acid | -23.9 | -22.5 | 16.5
Cc1nc2ccc(N(C)C)cc2[nH]1 + nitric acid, O[N+](=O)[O-] ⇌ Cc1nc2cc([N+](=O)[O-])c(N(C)C)cc2[nH]1 + water, O: nitration of the aromatic ring with nitric acid | -25.6 | -24.1 | 17.6
Cc1nc2ccc(N(C)C)cc2[nH]1 + chlorine, ClCl ⇌ Cc1nc2cc(Cl)c(N(C)C)cc2[nH]1 + hydrogen chloride, Cl: chlorination of the aromatic ring | -27.6 | -26.7 | 19.6
Cc1nc2ccc(N)cc2[nH]1 + nitric acid, O[N+](=O)[O-] ⇌ Cc1nc2ccc(N)c([N+](=O)[O-])c2[nH]1 + water, O: nitration of the aromatic ring with nitric acid | -36.7 | -34.7 | 25.5
Cc1nc2ccc(N)cc2[nH]1 + chlorine, ClCl ⇌ Nc1ccc2nc(CCl)[nH]c2c1 + hydrogen chloride, Cl: chlorination of a saturated carbon | -26.4 | -25.5 | 18.7
Cc1nc2ccc(O)cc2[nH]1 + nitric acid, O[N+](=O)[O-] ⇌ Cc1nc2c([N+](=O)[O-])cc(O)cc2[nH]1 + water, O: nitration of the aromatic ring with nitric acid | -26.1 | -24.7 | 18.1
Cc1nc2ccc(O)cc2[nH]1 + chlorine, ClCl ⇌ Cc1nc2ccc(O)c(Cl)c2[nH]1 + hydrogen chloride, Cl: chlorination of the aromatic ring | -30.5 | -29.9 | 21.9